# Molecules in contact (calculated, gas phase, best geometry found, against the relaxed molecules far apart, ±0.1 kcal/mol)

| pair | binding energy (kcal/mol) | closest contact |
| --- | --- | --- |
| CPC with COC | 3.9 | H···H 2.50 Å |

19
CPC and COC, binding energy 3.9 kcal/mol
C 1.9904 -0.1846 0.9191
P 0.4025 0.4472 1.6019
C -0.4885 -1.1509 1.8005
H 2.4048 -0.9988 1.5112
H 1.7978 -0.5436 -0.0909
H 2.7180 0.6237 0.8650
H 0.8252 0.5861 2.9451
H 0.0952 -1.8884 2.3491
H -0.7019 -1.5379 0.8052
H -1.4334 -0.9874 2.3166
C -1.8475 0.1755 -1.2946
O -0.4892 -0.1267 -1.5199
C 0.1942 0.9971 -2.0272
H -2.3251 -0.7232 -0.9129
H -1.9511 0.9799 -0.5600
H -2.3408 0.4761 -2.2242
H 1.2278 0.7049 -2.1923
H 0.1623 1.8271 -1.3151
H -0.2408 1.3240 -2.9767